Calculated positions (Å), relaxed molecules. Atoms in the order of the SMILES, hydrogens last

COC(=O)C(=O)C(=O)c1ccco1

Bonds of each atom but hydrogen, with their lengths:
C1: O2 1.437, H14 1.086, H15 1.087, H16 1.083
O2: C1 1.437, C3 1.326
C3: O2 1.326, O4 1.202, C5 1.526
O4: C3 1.202
C5: C3 1.526, O6 1.204, C7 1.529
O6: C5 1.204
C7: C5 1.529, O8 1.215, C9 1.452
O8: C7 1.215
C9: C7 1.452, C10 1.368, O13 1.362
C10: C9 1.368, C11 1.422, H17 1.074
C11: C10 1.422, C12 1.361, H18 1.074
C12: C11 1.361, O13 1.348, H19 1.074
O13: C9 1.362, C12 1.348

Double bonds: C3=O4, C5=O6, C7=O8
Aromatic bonds: C9:C10, C9:O13, C10:C11, C11:C12, C12:O13

Angles: C1–O2–C3 114°, O2–C3–O4 127°, O2–C3–C5 112°, O4–C3–C5 121°, C3–C5–O6 122°, C3–C5–C7 113°, O6–C5–C7 125°, C5–C7–O8 117°, C5–C7–C9 118°, O8–C7–C9 125°, C7–C9–C10 133°, C7–C9–O13 116°, C10–C9–O13 110°, C9–C10–C11 106°, C10–C11–C12 106°, C11–C12–O13 111°, C9–O13–C12 107°

{"atoms": ["C", "O", "C", "O", "C", "O", "C", "O", "C", "C", "C", "C", "O", "H", "H", "H", "H", "H", "H"],
 "positions": [[0.781, 3.01, -2.894], [0.125, 1.901, -2.257], [0.271, 1.865, -0.94], [0.859, 2.665, -0.263], [-0.466, 0.684, -0.315], [-1.665, 0.673, -0.201], [0.472, -0.432, 0.146], [1.598, -0.431, -0.31], [-0.045, -1.434, 1.061], [-1.259, -1.614, 1.665], [-1.132, -2.785, 2.462], [0.145, -3.22, 2.282], [0.82, -2.417, 1.436], [1.846, 2.979, -2.684], [0.367, 3.946, -2.528], [0.589, 2.888, -3.953], [-2.121, -0.987, 1.536], [-1.881, -3.241, 3.082], [0.696, -4.055, 2.673]]}

Nc1ccc(/C(O)=C\C(=O)CC=O)cc1

Bonds of each atom but hydrogen, with their lengths:
N1: C2 1.388, H16 1.004, H17 1.006
C2: N1 1.388, C3 1.400, C15 1.397
C3: C2 1.400, C4 1.384, H18 1.081
C4: C3 1.384, C5 1.398, H19 1.081
C5: C4 1.398, C6 1.463, C14 1.396
C6: C5 1.463, O7 1.358, C8 1.353
O7: C6 1.358, H20 0.961
C8: C6 1.353, C9 1.464, H21 1.086
C9: C8 1.464, O10 1.221, C11 1.521
O10: C9 1.221
C11: C9 1.521, C12 1.510, H22 1.094, H23 1.085
C12: C11 1.510, O13 1.206, H24 1.102
O13: C12 1.206
C14: C5 1.396, C15 1.382, H25 1.082
C15: C2 1.397, C14 1.382, H26 1.081

Double bonds: C6=C8, C9=O10, C12=O13
Aromatic bonds: C2:C3, C2:C15, C3:C4, C4:C5, C5:C14, C14:C15

Angles: N1–C2–C3 121°, N1–C2–C15 120°, C3–C2–C15 119°, C2–C3–C4 121°, C3–C4–C5 121°, C4–C5–C6 121°, C4–C5–C14 119°, C6–C5–C14 121°, C5–C6–O7 112°, C5–C6–C8 127°, O7–C6–C8 121°, C6–C8–C9 129°, C8–C9–O10 120°, C8–C9–C11 122°, O10–C9–C11 118°, C9–C11–C12 111°, C11–C12–O13 124°, C5–C14–C15 121°, C2–C15–C14 120°

{"atoms": ["N", "C", "C", "C", "C", "C", "O", "C", "C", "O", "C", "C", "O", "C", "C", "H", "H", "H", "H", "H", "H", "H", "H", "H", "H", "H"],
 "positions": [[-1.946, -2.928, -1.804], [-1.593, -1.777, -1.114], [-2.223, -1.449, 0.093], [-1.9, -0.28, 0.759], [-0.927, 0.584, 0.248], [-0.556, 1.799, 0.973], [-1.642, 2.442, 1.475], [0.687, 2.314, 1.12], [1.981, 1.699, 0.818], [2.963, 2.401, 0.632], [2.181, 0.191, 0.847], [2.855, -0.293, -0.414], [2.616, -1.356, -0.932], [-0.329, 0.271, -0.974], [-0.653, -0.892, -1.647], [-1.244, -3.277, -2.432], [-2.35, -3.657, -1.241], [-2.966, -2.118, 0.505], [-2.389, -0.039, 1.692], [-1.344, 3.178, 2.017], [0.781, 3.324, 1.507], [2.895, 0.026, 1.659], [1.286, -0.391, 1.039], [3.6, 0.4, -0.837], [0.39, 0.956, -1.404], [-0.172, -1.124, -2.587]]}